Reaction enthalpies from bond strengths, calculated (isolated molecules, 298.15 K, bond dissociation enthalpies in kJ/mol, machine-learned potential, ±2 kJ/mol)

C1=CC(C2CCC2)CO1 + CCl -> C + ClC1(C2C=COC2)CCC1
Broken: H-C in C1=CC(C2CCC2)CO1 412.4, C-Cl in CCl 349.7
Formed: H-C in C 438.0, C-Cl in ClC1(C2C=COC2)CCC1 365.5
ΔH = 762.1 - 803.5 = -41.4 kJ/mol